One bond to hydrogen stretched or pressed, calculated positions (pm) and forces (nN, ±0.014). Atoms in the order of the SMILES, hydrogens last

molecule,bond,relaxed length (pm),length (pm),"force on H, away from its neighbour (nN)",energy above the relaxed shape (zJ)
O=C[C@@H](O)/C=C/CF,C6–H13,108.2,95.2,10.691,61
C[C@@H](CCc1ccccc1)OS(C)(=O)=O,C6–H24,108.2,140.6,-7.744,168
O[C@@H]1CC[C@@H]1S,C5–H13,108.6,130.3,-6.247,84
N#CCC[C@@](N)(O)C(F)F,C8–H18,108.9,119.8,-4.236,25

**O=C[C@@H](O)/C=C/CF**

O1: at (100.2, 292.0, -61.0); force (-0.053, -0.040, 0.016)
C2: at (-0.2, 228.0, -40.5); force (0.055, 0.060, -0.013)
C3: at (-21.5, 92.2, -103.8); force (-0.008, -0.027, 0.057)
O4: at (89.9, 56.7, -180.0); force (0.042, -0.028, 0.006)
C5: at (-53.0, -8.0, 3.8); force (-0.173, 0.032, 0.105)
C6: at (24.1, -113.1, 29.6); force (-8.509, 1.615, 5.526)
C7: at (-5.4, -213.6, 135.3); force (-0.118, 0.059, 0.085)
F8: at (-120.8, -181.7, 204.7); force (-0.009, -0.018, 0.003)
H9: at (-80.1, 265.5, 25.1); force (-0.006, -0.008, -0.005)
H10: at (-110.0, 102.1, -168.3); force (-0.025, 0.003, -0.009)
H11: at (150.0, 132.3, -176.2); force (-0.011, -0.021, 0.005)
H12: at (-143.6, 8.5, 60.8); force (-0.033, 0.035, 0.005)
H13: at (102.8, -127.6, -22.0); force (8.844, -1.651, -5.775)
H14: at (-19.4, -312.7, 91.8); force (0.003, -0.003, 0.008)
H15: at (76.1, -218.8, 207.6); force (0.000, -0.010, -0.016)

**C[C@@H](CCc1ccccc1)OS(C)(=O)=O**

C1: at (127.4, 133.3, 217.3); force (-0.040, 0.004, -0.037)
C2: at (33.9, 85.4, 108.7); force (0.043, -0.019, 0.056)
C3: at (-67.7, -16.2, 156.3); force (0.013, 0.009, -0.051)
C4: at (-144.7, -83.3, 42.3); force (-0.053, -0.017, 0.037)
C5: at (-58.5, -178.9, -36.0); force (-0.179, 0.569, -0.148)
C6: at (-6.8, -144.4, -160.8); force (-1.486, 5.833, -2.776)
C7: at (76.3, -232.6, -229.7); force (-0.038, 0.405, -0.282)
C8: at (108.4, -356.1, -174.8); force (-0.082, 0.015, 0.156)
C9: at (56.8, -391.5, -50.4); force (0.039, -0.075, 0.021)
C10: at (-25.7, -303.4, 18.1); force (0.062, -0.060, -0.081)
O11: at (-44.0, 201.1, 61.6); force (-0.017, 0.014, -0.052)
S12: at (0.9, 266.0, -74.5); force (0.153, 0.136, 0.214)
C13: at (-85.9, 417.7, -58.3); force (0.011, -0.032, -0.018)
O14: at (-54.3, 192.0, -183.3); force (-0.086, 0.123, -0.137)
O15: at (141.6, 289.8, -72.0); force (-0.080, -0.022, -0.029)
H16: at (70.3, 172.5, 301.4); force (0.010, -0.004, -0.004)
H17: at (193.2, 211.0, 179.1); force (0.001, -0.001, -0.005)
H18: at (188.2, 49.9, 252.1); force (0.005, -0.002, 0.013)
H19: at (90.4, 46.1, 24.0); force (-0.006, -0.015, -0.014)
H20: at (-136.4, 34.5, 224.3); force (-0.009, 0.005, 0.022)
H21: at (-14.7, -92.2, 214.0); force (0.013, -0.012, 0.028)
H22: at (-185.2, -6.7, -24.1); force (0.026, -0.041, -0.014)
H23: at (-229.4, -137.6, 84.6); force (-0.004, 0.003, 0.016)
H24: at (-38.5, -19.4, -216.8); force (1.748, -6.865, 3.129)
H25: at (115.8, -204.3, -326.3); force (-0.007, -0.028, 0.027)
H26: at (172.9, -424.4, -228.2); force (0.002, 0.010, -0.036)
H27: at (80.7, -487.8, -7.2); force (-0.012, 0.040, -0.023)
H28: at (-66.1, -331.7, 114.6); force (-0.001, 0.024, -0.009)
H29: at (-191.6, 396.2, -47.2); force (-0.039, -0.009, 0.005)
H30: at (-67.6, 473.0, -149.9); force (0.010, 0.012, -0.016)
H31: at (-46.8, 471.2, 27.6); force (0.007, 0.002, 0.011)

**O[C@@H]1CC[C@@H]1S**

O1: at (-70.6, 180.5, 69.3); force (0.053, -0.026, 0.018)
C2: at (23.6, 79.8, 48.9); force (-0.018, 0.040, 0.276)
C3: at (76.7, 50.8, -92.8); force (-0.125, -0.089, 0.066)
C4: at (79.3, -99.0, -55.2); force (0.052, -0.153, 0.101)
C5: at (-18.9, -69.2, 60.6); force (0.819, -2.645, 4.877)
S6: at (-188.1, -99.2, 4.4); force (0.155, -0.034, 0.138)
H7: at (-147.1, 158.6, 14.9); force (-0.016, -0.003, -0.018)
H8: at (105.5, 99.0, 118.1); force (-0.010, 0.012, -0.031)
H9: at (169.7, 98.4, -122.4); force (0.016, -0.008, 0.034)
H10: at (0.0, 71.5, -167.3); force (-0.009, 0.001, -0.008)
H11: at (176.0, -130.2, -16.6); force (0.007, 0.006, -0.011)
H12: at (46.3, -170.4, -130.4); force (-0.012, -0.013, 0.025)
H13: at (0.9, -129.4, 174.5); force (-0.912, 2.901, -5.457)
H14: at (-249.9, -51.3, 113.1); force (0.001, 0.012, -0.008)

**N#CCC[C@@](N)(O)C(F)F**

N1: at (317.8, 96.7, -38.1); force (0.109, 0.108, 0.038)
C2: at (241.0, 15.6, -67.8); force (-0.122, -0.108, -0.041)
C3: at (140.9, -85.0, -103.4); force (0.028, -0.023, -0.004)
C4: at (27.1, -97.0, -2.1); force (-0.034, -0.006, 0.021)
C5: at (-61.6, 27.5, 7.4); force (-0.152, 0.157, -0.031)
N6: at (-5.1, 145.3, 69.3); force (0.021, 0.007, -0.019)
O7: at (-100.5, 60.0, -124.0); force (0.047, -0.028, 0.015)
C8: at (-187.4, -5.0, 88.4); force (-2.557, 2.830, 0.096)
F9: at (-152.7, -33.7, 217.0); force (-0.120, 0.067, -0.172)
F10: at (-250.4, -113.6, 38.8); force (0.049, 0.235, 0.112)
H11: at (192.0, -180.9, -111.8); force (-0.007, 0.015, 0.006)
H12: at (100.8, -59.9, -201.4); force (-0.013, 0.008, -0.006)
H13: at (66.1, -119.6, 97.0); force (0.010, -0.007, 0.009)
H14: at (-35.3, -180.6, -33.2); force (0.017, -0.002, -0.006)
H15: at (84.2, 169.0, 28.2); force (0.018, -0.003, -0.005)
H16: at (9.8, 130.5, 168.3); force (-0.006, 0.003, 0.013)
H17: at (-129.9, 151.6, -121.7); force (-0.006, 0.000, 0.019)
H18: at (-263.7, 87.3, 89.3); force (2.715, -3.251, -0.042)